**Proton affinities (calculated, isolated molecules, 298.15 K, from a machine-learned potential, ±1.9 kJ/mol)**

CC(C)CSCO

| ion formed | atom | proton affinity (kJ/mol) |
| --- | --- | --- |
| CC(C)C[SH+]CO | S | 837.2 |

CC(C)CSCS(C)(=O)=O

| ion formed | atom | proton affinity (kJ/mol) |
| --- | --- | --- |
| CC(C)C[SH+]CS(C)(=O)=O | S | 829.0 |
| CC(C)CSCS(C)(=O)=[OH+] | O | 827.2 |

CC(C)CSC[N+](=O)[O-]

| ion formed | atom | proton affinity (kJ/mol) |
| --- | --- | --- |
| CC(C)C[SH+]C[N+](=O)[O-] | S | 791.1 |

CC(C)CSCc1ccc(Cl)cc1

| ion formed | atom | proton affinity (kJ/mol) |
| --- | --- | --- |
| CC(C)C[SH+]Cc1ccc(Cl)cc1 | S | 858.0 |

CCCSCC(C)(C)C

| ion formed | atom | proton affinity (kJ/mol) |
| --- | --- | --- |
| CCC[SH+]CC(C)(C)C | S | 872.5 |

CCCSCC(C)C

| ion formed | atom | proton affinity (kJ/mol) |
| --- | --- | --- |
| CCC[SH+]CC(C)C | S | 867.4 |

CCCSCC(F)(F)F

| ion formed | atom | proton affinity (kJ/mol) |
| --- | --- | --- |
| CCC[SH+]CC(F)(F)F | S | 806.4 |

CCCSCC1CC1

| ion formed | atom | proton affinity (kJ/mol) |
| --- | --- | --- |
| CCC[SH+]CC1CC1 | S | 868.6 |

CCCSCC1CO1

| ion formed | atom | proton affinity (kJ/mol) |
| --- | --- | --- |
| CCC[SH+]CC1CO1 | S | 851.8 |
| CCCSCC1C[OH+]1 | O | 840.1 |

CCCSCCN

| ion formed | atom | proton affinity (kJ/mol) |
| --- | --- | --- |
| CCCSCC[NH3+] | N | 935.7 |
| CCC[SH+]CCN | S | 891.1 |

CCCSCCO

| ion formed | atom | proton affinity (kJ/mol) |
| --- | --- | --- |
| CCC[SH+]CCO | S | 867.0 |

CCCSCN(C)C

| ion formed | atom | proton affinity (kJ/mol) |
| --- | --- | --- |
| CCCSC[NH+](C)C | N | 949.4 |